Conformers, computed (isolated molecules, atoms numbered as in the SMILES, hydrogens last, ±0.1 kcal/mol):

CC(=O)[C@@H]1CCC[C@@H](c2ccccc2)O1

conformer	shape	ΔE (kcal/mol)
1	C1-C2-C4-C5 167°; C7-C8-C9-C10 -89°; C2 on C4 axial; C9 on C8 equatorial	0.00
2	C1-C2-C4-C5 154°; C7-C8-C9-C10 -17°; C2 on C4 equatorial; C9 on C8 axial	0.64
3	C1-C2-C4-C5 110°; C7-C8-C9-C10 -22°; C2 on C4 equatorial; C9 on C8 axial	0.67
4	C1-C2-C4-C5 -57°; C7-C8-C9-C10 81°; C2 on C4 axial; C9 on C8 equatorial	1.91
5	C1-C2-C4-C5 -79°; C7-C8-C9-C10 -20°; C2 on C4 equatorial; C9 on C8 axial	3.65

O=C(OC(F)F)C1CCC1

conformer	shape	ΔE (kcal/mol)
1	O1-C2-O3-C4 2°; C2-O3-C4-F5 87°; O1-C2-C7-C8 -93°	0.00
2	O1-C2-O3-C4 0°; C2-O3-C4-F5 88°; O1-C2-C7-C8 45°	0.20
3	O1-C2-O3-C4 -2°; C2-O3-C4-F5 157°; O1-C2-C7-C8 94°	0.42
4	O1-C2-O3-C4 -2°; C2-O3-C4-F5 154°; O1-C2-C7-C8 119°	0.57

C=Cc1cocc1C(C)(C)C

conformer	shape	ΔE (kcal/mol)
1	C1-C2-C3-C4 36°; C6-C7-C8-C9 -4°	0.00
2	C1-C2-C3-C4 -1°; C6-C7-C8-C9 0°	0.66

Cl[C@@H]1CCSC1

conformer	shape	ΔE (kcal/mol)
1	differs in other angles	0.00
2	differs in other angles	0.14